Geometry (computed, isolated molecules, Å, at the energy minimum)

34
C10H11ClN6O4S2
C 2.9723 3.6639 -0.6343
C -1.0411 -0.8126 -0.3422
C -2.6290 0.3490 1.2749
O -0.0211 -0.4141 2.1910
N -3.0553 -2.5734 -1.0612
C -3.2209 -1.6585 -0.1243
O 1.5196 -2.6672 -1.3868
H 2.9950 1.6655 2.7719
C 2.4020 3.2116 0.5216
H -0.0284 -3.8906 -3.1774
H -4.9431 -2.3327 0.0579
H -2.4659 -0.0087 2.2900
S 0.6037 -1.9948 -2.2428
N -1.8841 -2.6273 -1.6964
H -3.6758 0.6190 1.1606
H -2.0070 1.2299 1.1296
H 3.2880 4.6681 -0.8615
H 1.3698 1.6132 3.4844
N 0.2770 -2.9778 -3.4878
O -4.4246 -1.6309 0.4706
H -0.3810 -2.5657 -4.1349
O 0.9098 -0.7076 -2.7862
H 0.7117 0.1877 -0.7895
C 2.1066 1.8171 0.4307
S 3.0695 2.3760 -1.7334
C 2.0565 1.1210 2.8009
Cl 2.0142 4.2048 1.8637
C 0.4728 0.1737 1.2517
C -0.9245 -1.8012 -1.3472
N 0.0292 0.0329 -0.0543
C -2.2680 -0.7063 0.2842
N 1.5096 1.0691 1.4449
H 2.2333 0.1072 3.1492
N 2.4291 1.2598 -0.7177
SMILES: Cc1c(O)nnc(S(N)(=O)=O)c1NC(=O)N(C)c1nscc1Cl

16
C7H7NO
H -0.6437 1.6908 -2.3305
C 0.5995 1.4476 -0.6313
N 0.8870 -2.0673 2.7215
H -1.5883 -0.3054 0.8949
C -1.2650 -0.0589 -1.1872
C 0.9781 0.6545 0.5822
H 1.0318 -1.2926 -0.3128
C -0.4039 1.1091 -1.4517
H 1.1772 2.3399 -0.8368
C 0.4695 -0.7850 0.4749
C -1.0164 -0.8045 0.1077
H 0.5573 1.1254 1.4753
O -2.1523 -0.3850 -1.9482
H 2.0599 0.6609 0.7118
C 0.7090 -1.5126 1.7227
H -1.3995 -1.8170 0.0074
SMILES: N#C[C@@H]1CC=CC(=O)C1

33
C14H18O
H 1.2046 -3.7490 1.1726
C -2.0717 1.3871 1.4103
C 1.3189 -1.8333 -0.7045
C 0.9666 -1.6388 0.7680
H -3.1832 2.1765 -0.9443
H 3.0001 -2.0114 1.4106
H 0.3942 3.5130 -2.4808
H -0.4588 -3.2782 0.8022
H 0.4494 -2.1439 -1.2853
H -2.8407 2.1302 1.5768
H 2.0455 -1.1054 2.5879
C 0.0526 2.5150 -2.1888
C -0.5890 -0.3105 2.2565
H -2.0012 3.1189 -2.7246
H 1.7220 -0.9279 -1.1568
C 0.4290 1.5783 -3.3085
H -0.2468 0.0196 -1.0859
C -0.5960 0.2030 -0.0806
H 2.0733 -2.6163 -0.7906
C 2.2388 -1.2380 1.5236
H 0.2331 -2.9155 2.3843
H -0.0783 1.7615 -4.2734
H -1.9481 0.8134 3.4725
C -1.5704 0.6469 2.4733
C -1.5725 1.1865 0.1234
H -0.2156 -0.8783 3.0980
C -0.0927 -0.5598 0.9722
C -1.4358 2.5559 -1.9916
H 2.6398 -0.3026 1.1324
H 0.5797 2.2137 -1.2868
C 0.4516 -2.9735 1.3187
O 1.2167 0.6704 -3.1973
C -2.1151 1.9926 -0.9836
SMILES: CC(C)(C)c1cccc(/C=C\CC=O)c1

20
C7H10O3
H 1.3804 1.5577 1.7793
O -2.2875 2.2548 2.9659
C -0.9594 2.1409 2.7308
C 0.0730 -2.0205 -2.4591
C -0.6984 1.3341 1.5386
C 0.7610 -0.8447 -1.8250
H 2.2047 -2.5121 -2.0595
O -0.1367 2.6609 3.4460
H 1.3442 -0.2088 -2.4754
C 1.2772 -2.2321 -1.5862
H 0.1839 -2.1519 -3.5236
C 0.0576 -0.1400 -0.7168
H 1.1183 -2.6552 -0.6054
H -2.3662 2.8002 3.7581
H -0.5523 -0.8423 -0.1410
O 1.0409 0.4396 0.1451
H -0.8902 -2.3090 -2.0642
H -1.5423 0.9399 0.9981
H -0.5900 0.6559 -1.0926
C 0.5819 1.1327 1.1869
SMILES: O=C(O)/C=C/OCC1CC1

34
C12H22
H 2.3390 2.7267 -0.0337
H 2.4211 0.5164 -3.0326
C -0.8227 -0.5662 0.1316
H 2.8409 2.1175 -2.4159
C -2.1079 -0.7360 0.8768
H 0.6355 2.3497 -0.3039
H 1.1495 1.6945 -2.6901
H -3.3483 -0.6453 -0.8984
H -4.2010 -0.2721 0.6035
H 3.6977 -0.5663 -1.1286
H 0.7647 -2.0556 0.5674
C 2.1114 1.3088 -2.3492
H 1.5047 1.6057 1.0382
H 1.0284 -0.4881 1.3552
H -2.4429 -2.7652 0.1771
C 3.3742 0.2489 -0.4792
H -3.2746 -2.3700 1.6878
C 2.0135 0.7849 -0.9173
H -3.1056 0.9169 -0.1094
H -1.0358 0.4452 -1.8410
C -2.3532 -2.2274 1.1212
C 0.5958 -0.9809 0.4843
H -1.5344 -2.6694 1.6897
C 0.9997 -0.3633 -0.8965
H -2.9225 -0.1386 2.7932
H 3.3367 -0.1280 0.5438
C -3.2589 -0.1481 0.0680
C -1.9993 -0.0173 2.2246
H -1.1798 -0.4244 2.8179
C 1.5939 1.9304 0.0013
H 1.3432 -1.1325 -1.5957
H -1.8198 1.0486 2.0815
C -0.4730 -0.0340 -1.0504
H 4.1300 1.0346 -0.5212
SMILES: CC(C)(C)C1=C[C@@H](C(C)(C)C)C1

34
C16H16O2
O 1.6019 1.5723 1.9763
C 1.4189 0.3502 1.2622
H -0.1990 -0.0757 3.2978
C 2.5461 0.2305 0.2990
C 0.1052 0.2738 0.5373
H 1.8174 0.5930 -1.7114
C 4.6399 -0.1116 -0.2149
C 2.6325 0.3633 -1.0486
C 4.0060 0.1404 -1.3855
H -1.6288 -1.6361 -3.9434
H 4.4560 0.1642 -2.3615
C -2.0582 1.2457 -0.3083
C -3.1990 -2.3082 -1.0206
H -0.5073 2.2256 0.9208
C -1.8271 -0.2670 -2.3045
H -3.7372 -3.0987 -0.5164
H -0.1698 1.0398 4.7757
O 3.7673 -0.0668 0.8244
H -2.8486 -3.4611 -2.7983
H -2.8662 1.4519 0.3985
H -2.0716 2.0676 -1.0289
C -3.0070 -1.0861 -0.3843
C -0.7490 1.2880 0.4338
H 1.4940 -0.4747 1.9799
H -3.3927 -0.9316 0.6157
H 5.6600 -0.3318 0.0381
H -1.2906 0.5289 -2.8060
C -2.3188 -0.0527 -1.0171
C 1.0233 1.6630 3.2004
C -2.7012 -2.5122 -2.3027
C -2.0153 -1.4865 -2.9450
H -0.1064 -0.6786 0.0645
H 1.3509 2.5671 3.6938
C 0.1742 0.8140 3.7793
SMILES: C=CO[C@@H](/C=C/Cc1ccccc1)c1ccco1